# Enthalpies of isomers, computed (isolated molecules, 298.15 K, ±0.3 kcal/mol)

## C11H8ClFN4O4S

isomer	enthalpy above the lowest of these (kcal/mol)
CS(=O)(=O)/C(=N\O)c1cnc(F)c2c(Cl)nc(C(N)=O)cc12	3.3
CS(=O)(=O)/C(=N/O)c1cnc(F)c2c(Cl)nc(C(N)=O)cc12	0.0

## C9H9ClF3NO4S

isomer	enthalpy above the lowest of these (kcal/mol)
CC(=O)N[C@]1(C(=O)O)C[C@](C(=O)Cl)(C(F)(F)F)CS1	2.2
CC(=O)N[C@]1(C(=O)O)C[C@@](C(=O)Cl)(C(F)(F)F)CS1	0.0

## C14H20N2O3S

isomer	enthalpy above the lowest of these (kcal/mol)
CC(=O)c1cnc(CCO)c(S[C@H]2CCCC[C@@H]2O)n1	2.8
CC(=O)c1cnc(CCO)c(S[C@H]2CCCC[C@H]2O)n1	0.0